Calculated geometry and vibrations (isolated molecules, Å, at the energy minimum)

**C=C[C@H]1C[C@H]2C[C@H]2CC[C@@H](C(F)(F)F)C1, C12H17F3**

32
C12H17F3
H -0.26 -3.34 -1.00
H -2.10 -1.24 -2.28
H -1.73 -1.25 -0.58
H -1.41 0.40 1.02
C -0.01 -1.31 -1.85
H 0.40 -0.90 -2.77
C 1.00 -1.54 -0.75
H 1.61 0.35 4.63
H -2.49 0.99 -1.17
C 1.67 0.42 3.56
C -1.41 -0.84 -1.54
H 1.38 -2.00 1.27
C -0.47 0.92 0.81
H 2.55 0.89 3.14
H -0.18 -0.49 3.23
H 0.55 1.10 -1.08
H 2.02 -1.25 -1.00
H 1.08 -3.22 -2.23
F -0.45 3.26 -2.05
C 0.66 -1.40 0.71
F -1.68 3.31 -0.28
C -1.50 0.68 -1.53
H -1.41 1.05 -2.56
C -0.53 2.84 -0.77
H -0.47 1.81 1.44
C 0.44 -2.71 -1.52
C -0.43 1.34 -0.67
H -0.32 -1.83 0.92
C 0.69 -0.03 2.77
H 1.63 0.51 0.96
C 0.70 0.03 1.27
F 0.46 3.45 -0.10

Harmonic vibrations (cm^-1): 59, 63, 68, 97, 128, 196, 201, 224, 233, 269, 293, 318, 346, 357, 399, 436, 448, 484, 521, 537, 569, 587, 681, 697, 782, 784, 822, 842, 866, 879, 923, 937, 939, 966, 972, 1002, 1019, 1040, 1050, 1065, 1082, 1108, 1118, 1136, 1145, 1149, 1158, 1190, 1203, 1217, 1244, 1259, 1261, 1282, 1301, 1313, 1319, 1325, 1348, 1361, 1369, 1374, 1396, 1420, 1432, 1447, 1464, 1484, 1496, 1500, 1510, 1516, 1693, 3016, 3026, 3037, 3041, 3049, 3065, 3069, 3082, 3092, 3099, 3127, 3132, 3135, 3144, 3145, 3228, 3236
Zero-point energy: 714.4 kJ/mol
Entropy at 298.15 K (vibrations below 60 cm^-1 counted as 60): 493.3 J/(mol K)
Rotational constants (GHz): 0.682, 0.490, 0.327

**C=C[C@H]1C[C@H]2C[C@H]3CCCC[C@H]3C[C@H]2[C@@H]1Sc1cc(N)cc(O)n1, C20H28N2OS**

52
C20H28N2OS
C 0.37 3.04 0.66
C -1.90 1.51 -1.37
C 2.48 -4.60 -1.64
H -1.25 4.41 0.98
H -2.29 1.65 -0.36
H -1.71 2.74 1.20
H 1.46 -3.85 -3.39
N 3.17 -5.59 -2.31
H -1.60 3.86 3.39
C 0.88 -2.82 -1.60
C -0.88 -0.69 -1.20
C 2.61 -4.45 -0.26
C 0.12 0.39 -0.74
H 3.28 -5.46 -3.30
C 0.95 1.73 1.22
H 0.50 -0.38 1.22
C -2.09 0.05 -1.81
H 1.46 0.85 3.12
H 0.06 4.34 3.09
H 1.25 3.04 -1.28
H 3.27 -5.07 0.33
C 1.59 -3.76 -2.32
C 1.84 -3.47 0.35
H -4.28 0.13 -1.79
H 0.00 2.32 4.52
H 1.89 2.55 2.97
H -0.92 0.64 1.14
C -3.71 -1.66 -0.90
H -0.10 1.61 -2.48
H 1.35 -2.60 1.92
H -4.74 -1.97 -0.72
C -3.45 -0.50 -1.49
O 1.96 -3.31 1.68
H -0.32 3.83 -1.23
C 0.11 0.54 0.78
C 0.24 2.96 -0.86
S -0.25 -1.80 -2.48
H -0.94 1.47 3.32
C -0.91 3.46 1.39
H -2.94 -2.35 -0.60
N 0.99 -2.66 -0.27
H 1.95 1.60 0.79
H 1.13 0.14 -1.06
H -1.99 0.04 -2.90
C -0.38 1.68 -1.42
H -2.42 2.21 -2.03
C -0.17 2.24 3.45
C -0.68 3.56 2.89
H 3.99 -5.94 -1.85
H -1.17 -1.31 -0.36
H 1.11 3.83 0.87
C 1.11 1.81 2.74

Harmonic vibrations (cm^-1): 15, 22, 30, 54, 70, 94, 121, 130, 141, 167, 172, 193, 202, 235, 237, 263, 281, 308, 320, 330, 358, 362, 374, 389, 396, 442, 457, 471, 480, 488, 501, 512, 536, 553, 567, 586, 615, 619, 624, 649, 664, 689, 740, 783, 808, 820, 826, 832, 832, 849, 864, 889, 917, 924, 930, 933, 935, 972, 988, 1001, 1008, 1010, 1014, 1022, 1028, 1044, 1048, 1063, 1071, 1093, 1106, 1108, 1114, 1132, 1139, 1151, 1163, 1167, 1182, 1193, 1195, 1201, 1233, 1250, 1262, 1268, 1276, 1283, 1291, 1306, 1316, 1322, 1326, 1328, 1340, 1348, 1355, 1364, 1371, 1376, 1380, 1382, 1388, 1391, 1393, 1407, 1410, 1416, 1461, 1471, 1483, 1485, 1488, 1492, 1495, 1505, 1514, 1521, 1622, 1658, 1676, 1691, 2984, 2985, 2993, 2999, 3015, 3015, 3018, 3024, 3031, 3034, 3051, 3053, 3057, 3058, 3070, 3074, 3076, 3086, 3100, 3110, 3133, 3152, 3190, 3213, 3238, 3589, 3700, 3790
Zero-point energy: 1190.2 kJ/mol
Entropy at 298.15 K (vibrations below 60 cm^-1 counted as 60): 639.2 J/(mol K)
Rotational constants (GHz): 0.334, 0.141, 0.116

**C=C[C@H]1C[C@H]2C[C@H]3CCCC[C@@H]3C[C@H]2[C@@H]1Sc1cc(N)cc(O)n1, C20H28N2OS**

52
C20H28N2OS
H -0.48 0.62 0.73
H 3.54 0.04 -4.41
H -0.48 0.95 4.70
N -1.53 0.16 -1.57
N -4.57 -2.34 -2.96
C -3.57 -1.53 -2.47
H 4.44 -0.76 -0.49
H 3.12 -1.07 -2.33
H 0.79 0.47 -1.15
H -5.47 -2.25 -2.51
H -4.89 -0.05 -1.57
H -2.75 0.80 3.72
H 3.14 -1.02 1.46
C 0.94 0.59 2.31
C 2.64 -0.41 0.70
C 1.52 -1.21 0.04
H -1.95 -2.77 -3.18
C 2.11 0.85 1.38
H 1.28 2.30 3.58
C 0.27 -1.37 0.90
H -1.18 -1.04 3.18
C 1.33 -0.47 -1.29
C -2.81 0.43 -1.36
H -1.08 2.56 4.34
H -2.23 -0.72 1.81
C 0.47 1.87 3.00
C -2.23 -1.85 -2.68
C -1.43 -0.30 2.41
H -2.22 1.70 2.31
H 1.26 -0.12 3.09
H 1.79 1.57 0.62
H 1.90 -2.20 -0.22
H 0.50 -2.08 1.70
C -0.20 -0.07 1.53
H 3.31 1.87 -4.52
H -2.24 1.98 -0.50
H 2.93 1.34 1.93
H 2.59 1.95 -2.20
O -3.09 1.57 -0.68
H 4.01 0.93 -0.35
C 3.26 0.97 -3.93
S 0.43 -1.39 -2.55
C 2.77 -0.20 -1.77
C 2.87 1.00 -2.65
C -3.87 -0.36 -1.78
H -0.53 -1.82 0.31
C -0.75 1.62 3.88
C -1.89 0.99 3.08
H 0.21 2.60 2.22
C 3.60 -0.07 -0.46
C -1.26 -0.98 -2.22
H -4.32 -3.29 -3.16

Harmonic vibrations (cm^-1): 11, 18, 26, 47, 63, 79, 81, 134, 167, 184, 199, 202, 211, 238, 241, 254, 272, 310, 326, 330, 348, 351, 366, 383, 390, 424, 438, 454, 471, 480, 496, 503, 508, 537, 556, 564, 588, 620, 654, 665, 684, 690, 740, 767, 815, 821, 823, 833, 846, 855, 868, 885, 920, 922, 931, 933, 946, 958, 987, 1002, 1004, 1014, 1020, 1026, 1042, 1052, 1068, 1070, 1076, 1098, 1102, 1104, 1120, 1133, 1149, 1154, 1156, 1168, 1192, 1195, 1205, 1231, 1237, 1245, 1262, 1277, 1277, 1288, 1293, 1303, 1312, 1317, 1321, 1325, 1330, 1341, 1347, 1353, 1357, 1368, 1377, 1382, 1389, 1390, 1395, 1401, 1404, 1409, 1464, 1472, 1483, 1485, 1490, 1494, 1495, 1500, 1506, 1519, 1623, 1657, 1674, 1693, 2967, 2996, 2996, 3000, 3002, 3010, 3014, 3016, 3019, 3027, 3034, 3047, 3053, 3053, 3059, 3059, 3071, 3075, 3093, 3097, 3126, 3145, 3192, 3211, 3236, 3589, 3700, 3789
Zero-point energy: 1188.6 kJ/mol
Entropy at 298.15 K (vibrations below 60 cm^-1 counted as 60): 642.0 J/(mol K)
Rotational constants (GHz): 0.248, 0.208, 0.133

**C=C[C@H]1C[C@H]2CCC[C@@H](O)[C@]2([N+](=O)[O-])CN1, C11H18N2O3**

34
C11H18N2O3
O -1.41 1.80 2.43
H -0.99 0.77 -2.74
H -3.02 2.65 0.55
C -0.42 0.38 0.67
H 2.64 0.08 -0.47
H -1.93 -0.29 -1.71
C -0.09 0.43 -0.83
H 1.15 -0.52 -2.29
H 1.44 1.15 1.31
N 1.56 -0.96 1.02
C 2.89 -2.00 -0.76
O -1.63 -0.91 2.21
H -0.55 2.48 0.76
H 0.28 -1.66 -1.27
C 0.82 -0.71 -1.27
C -1.20 1.65 1.05
C -2.48 1.75 0.23
O -1.62 -1.62 0.18
C 0.87 0.23 1.47
C 3.00 -3.14 -0.09
H 2.47 -3.32 0.83
H 0.64 0.14 2.53
H -3.13 0.90 0.45
H -3.08 1.87 -1.84
C -1.33 0.62 -1.72
N -1.29 -0.82 1.03
H 3.42 -1.87 -1.70
C 2.04 -0.84 -0.35
C -2.16 1.81 -1.26
H -1.74 0.96 2.77
H 0.50 1.35 -0.91
H 3.63 -3.94 -0.46
H 2.34 -1.17 1.64
H -1.61 2.74 -1.46

Harmonic vibrations (cm^-1): 56, 66, 106, 127, 162, 184, 218, 230, 238, 285, 301, 304, 355, 391, 398, 429, 432, 459, 478, 484, 543, 550, 566, 616, 622, 679, 737, 802, 828, 856, 876, 892, 902, 922, 948, 973, 976, 1004, 1022, 1032, 1042, 1070, 1095, 1110, 1124, 1140, 1159, 1166, 1170, 1201, 1212, 1230, 1248, 1274, 1286, 1296, 1322, 1327, 1342, 1344, 1361, 1380, 1387, 1387, 1391, 1396, 1403, 1417, 1455, 1457, 1483, 1490, 1496, 1498, 1500, 1511, 1600, 1692, 2899, 2953, 2982, 3021, 3028, 3043, 3047, 3050, 3086, 3100, 3112, 3120, 3134, 3150, 3161, 3247, 3535, 3757
Zero-point energy: 771.2 kJ/mol
Entropy at 298.15 K (vibrations below 60 cm^-1 counted as 60): 489.5 J/(mol K)
Rotational constants (GHz): 0.929, 0.421, 0.371

**C=C[C@H]1C[C@H]2CCC[C@@H](O)[C@@]2([N+](=O)[O-])CN1, C11H18N2O3**

34
C11H18N2O3
N -1.16 0.20 -1.84
H -1.23 -2.28 -1.49
H 1.05 -1.13 -1.42
H 0.85 4.51 -0.66
O -2.86 -1.69 -0.36
H 2.39 0.66 0.14
C -0.98 -2.72 0.59
C 0.62 1.88 0.10
H -1.31 -2.31 1.54
H 2.29 -1.60 0.64
H -2.11 1.01 0.29
H 0.86 -3.37 -0.34
C 1.49 0.76 -0.48
C -1.47 -1.81 -0.53
C 1.20 -1.50 0.67
C 1.47 2.98 0.66
H -0.01 2.30 -0.69
O -2.33 0.54 -1.95
C -0.74 -0.45 -0.50
C -1.25 0.44 0.65
H 2.10 2.70 1.50
H 0.85 -3.50 1.41
C 1.48 4.22 0.18
O -0.34 0.29 -2.73
C 0.54 -2.87 0.58
N -0.18 1.28 1.17
H 0.95 -1.01 1.61
H -1.47 -3.68 0.46
H -0.59 2.02 1.74
H -3.19 -1.04 -0.99
H 2.12 4.98 0.61
H 1.81 1.04 -1.48
H -1.61 -0.21 1.44
C 0.78 -0.61 -0.50

Harmonic vibrations (cm^-1): 49, 66, 76, 115, 143, 179, 189, 224, 248, 279, 307, 326, 335, 365, 375, 402, 438, 459, 472, 493, 528, 538, 576, 646, 687, 696, 726, 773, 796, 864, 879, 891, 926, 930, 948, 954, 988, 997, 1017, 1022, 1037, 1073, 1085, 1109, 1121, 1134, 1152, 1161, 1174, 1204, 1210, 1240, 1264, 1286, 1293, 1308, 1314, 1320, 1335, 1338, 1362, 1365, 1372, 1384, 1387, 1392, 1401, 1414, 1439, 1466, 1485, 1491, 1495, 1499, 1508, 1522, 1591, 1696, 2942, 2977, 3026, 3041, 3042, 3047, 3051, 3056, 3086, 3094, 3101, 3107, 3111, 3142, 3152, 3238, 3530, 3768
Zero-point energy: 770.8 kJ/mol
Entropy at 298.15 K (vibrations below 60 cm^-1 counted as 60): 496.2 J/(mol K)
Rotational constants (GHz): 0.831, 0.443, 0.369

**C=C[C@H]1C[C@H]2CCC[C@@H]2[C@H]1NN, C10H18N2**

30
C10H18N2
H 1.60 -3.67 -2.23
C 1.37 -2.61 -2.27
H -1.62 -1.29 -0.83
H 1.65 -2.08 -3.17
H -1.11 1.70 -0.60
H 0.50 -2.54 -0.37
N 2.06 -0.43 0.62
H 0.01 1.25 2.87
H 3.35 0.49 -0.63
C -2.57 0.91 0.75
H -0.48 -0.56 1.30
H -2.96 -0.07 1.03
H 1.28 1.25 -0.39
C -1.16 -0.36 -1.19
H -3.38 1.47 0.29
H 3.26 -1.13 -0.78
H -1.60 -0.14 -2.16
H -2.27 2.68 2.01
C -0.25 0.42 0.85
H 2.24 -0.00 1.52
C -0.43 1.50 1.91
C -1.35 0.73 -0.15
C 0.96 0.25 -0.04
C 0.77 -1.99 -1.26
C 0.39 -0.54 -1.27
C -1.98 1.63 2.00
H 0.02 2.43 1.56
H 0.76 -0.10 -2.19
H -2.36 1.19 2.91
N 3.29 -0.38 -0.10

Harmonic vibrations (cm^-1): 38, 89, 92, 129, 142, 209, 246, 276, 323, 334, 353, 361, 446, 460, 548, 608, 625, 663, 717, 766, 797, 853, 863, 897, 916, 929, 953, 968, 978, 991, 1005, 1014, 1020, 1062, 1094, 1124, 1135, 1143, 1152, 1190, 1196, 1212, 1239, 1256, 1270, 1278, 1290, 1295, 1309, 1315, 1324, 1327, 1330, 1340, 1363, 1376, 1404, 1422, 1463, 1492, 1499, 1502, 1503, 1520, 1684, 1688, 2906, 2981, 2996, 3036, 3039, 3042, 3055, 3065, 3090, 3100, 3105, 3116, 3136, 3158, 3231, 3410, 3525, 3548
Zero-point energy: 717.4 kJ/mol
Entropy at 298.15 K (vibrations below 60 cm^-1 counted as 60): 444.0 J/(mol K)
Rotational constants (GHz): 1.608, 0.658, 0.504